## Proton affinities, calculated (gas phase, 298.15 K, from a machine-learned potential, ±2 kJ/mol)

### Nc1coc(C2CC2)n1

ion formed	atom	proton affinity (kJ/mol)
Nc1coc(C2CC2)[nH+]1	N	930
[NH3+]c1coc(C2CC2)n1	N	872

### Nc1coc(C=O)n1

ion formed	atom	proton affinity (kJ/mol)
Nc1coc(C=O)[nH+]1	N	870
Nc1coc(C=[OH+])n1	O	843

### Nc1coc(Cc2ccccc2)n1

ion formed	atom	proton affinity (kJ/mol)
Nc1coc(Cc2ccccc2)[nH+]1	N	937
[NH3+]c1coc(Cc2ccccc2)n1	N	870

### Nc1coc(F)n1

ion formed	atom	proton affinity (kJ/mol)
Nc1coc(F)[nH+]1	N	852
[NH3+]c1coc(F)n1	N	828